Relaxed molecules: calculated positions (Å); atoms in no particular order

| atom | x (Å) | y (Å) | z (Å) |
| --- | --- | --- | --- |
| H1 | 0.633 | -1.891 | 1.356 |
| H2 | -3.166 | 1.918 | -0.752 |
| H3 | 2.227 | -1.101 | 1.374 |
| C4 | -1.117 | 1.059 | -0.880 |
| H5 | -0.748 | 1.276 | -1.865 |
| C6 | 1.153 | -0.928 | 1.374 |
| H7 | 2.401 | -0.795 | -0.926 |
| H8 | 0.870 | -0.407 | 2.284 |
| C9 | -2.316 | 1.390 | -0.356 |
| H10 | 1.196 | 0.118 | -1.824 |
| N11 | -1.245 | 0.299 | 1.258 |
| N12 | 0.821 | -0.108 | 0.222 |
| H13 | 0.851 | -1.554 | -1.337 |
| O14 | -2.427 | 0.965 | 0.906 |
| C15 | -0.467 | 0.377 | 0.199 |
| C16 | 1.335 | -0.616 | -1.035 |

Bonds of each atom but hydrogen, with their lengths:
C4: H5 1.074, C9 1.350, C15 1.432
C6: H1 1.095, H3 1.088, H8 1.086, N12 1.452
C9: H2 1.076, C4 1.350, O14 1.336
N11: O14 1.402, C15 1.316
N12: C6 1.452, C15 1.376, C16 1.450
O14: C9 1.336, N11 1.402
C15: C4 1.432, N11 1.316, N12 1.376
C16: H7 1.086, H10 1.087, N12 1.450, H13 1.098

Aromatic bonds: C4:C9, C4:C15, C9:O14, N11:O14, N11:C15

SMILES: CN(C)c1ccon1

Atoms in the order of the SMILES: C16, N12, C6, C15, C4, C9, O14, N11


| atom | x (Å) | y (Å) | z (Å) |
| --- | --- | --- | --- |
| H1 | -2.175 | -2.742 | 1.341 |
| H2 | 0.168 | -0.094 | -2.711 |
| H3 | 3.701 | 0.976 | -0.593 |
| C4 | -2.113 | -0.774 | -0.237 |
| H5 | 0.396 | 2.958 | -2.445 |
| H6 | 2.819 | 0.073 | 0.642 |
| H7 | -1.584 | -0.715 | -1.189 |
| C8 | 2.837 | 1.002 | 0.072 |
| O9 | 0.437 | 0.084 | 2.150 |
| C10 | -0.202 | 1.346 | 0.287 |
| C11 | 1.317 | 2.811 | -1.879 |
| C12 | -3.029 | -1.982 | -0.337 |
| H13 | -2.770 | 0.099 | -0.179 |
| H14 | 2.146 | 2.805 | -2.588 |
| H15 | 1.906 | -0.369 | -2.683 |
| H16 | 0.875 | -1.160 | -1.493 |
| H17 | -1.101 | 1.581 | -0.285 |
| C18 | -0.409 | 0.114 | 1.097 |
| H19 | -3.451 | -3.719 | 0.631 |
| N20 | -2.869 | -2.904 | 0.634 |
| H21 | 2.978 | 1.820 | 0.779 |
| C22 | 1.027 | -0.234 | -2.052 |
| N23 | -1.210 | -0.851 | 0.896 |
| C24 | 0.362 | -1.071 | 2.978 |
| H25 | 1.099 | -0.917 | 3.758 |
| Si26 | 1.266 | 1.219 | -0.907 |
| H27 | 0.002 | 2.179 | 0.961 |
| H28 | -0.633 | -1.172 | 3.407 |
| O29 | -3.838 | -2.073 | -1.243 |
| H30 | 1.448 | 3.671 | -1.221 |
| H31 | 0.593 | -1.968 | 2.407 |

Bonds of each atom but hydrogen, with their lengths:
C4: H7 1.091, C12 1.519, H13 1.094, N23 1.451
C8: H3 1.091, H6 1.090, H21 1.090, Si26 1.864
O9: C18 1.351, C24 1.423
C10: H17 1.091, C18 1.489, Si26 1.897, H27 1.091
C11: H5 1.091, H14 1.091, Si26 1.866, H30 1.091
C12: C4 1.519, N20 1.349, O29 1.218
C18: O9 1.351, C10 1.489, N23 1.270
N20: H1 1.004, C12 1.349, H19 1.001
C22: H2 1.092, H15 1.090, H16 1.092, Si26 1.865
N23: C4 1.451, C18 1.270
C24: O9 1.423, H25 1.084, H28 1.088, H31 1.088
Si26: C8 1.864, C10 1.897, C11 1.866, C22 1.865
O29: C12 1.218

Double bonds: C12=O29, C18=N23

SMILES: CO/C(C[Si](C)(C)C)=N/CC(N)=O

Atoms in the order of the SMILES: C24, O9, C18, C10, Si26, C22, C11, C8, N23, C4, C12, N20, O29